# Computed enthalpies of isomers (isolated molecules, 298.15 K)

## C6H11FO (±0.4 kcal/mol)

isomer,ΔH relative to the lowest isomer listed (kcal/mol)
O=CCCCCCF,0.0
O[C@@H](CF)CC1CC1,15.5

## C7H8S (±0.4 kcal/mol)

isomer,ΔH relative to the lowest isomer listed (kcal/mol)
Cc1cccc(S)c1,0.0
c1csc(C2CC2)c1,26.8

## C11H13N5O2S (±0.8 kcal/mol)

isomer,ΔH relative to the lowest isomer listed (kcal/mol)
O=C(Nc1ncnc2ncsc12)N[C@@H]1CCCCO1,0.0
CNc1cscc1NC(=O)c1[nH]cnc1NC(C)=O,2.8
O=S(=O)(Nc1nc[nH]n1)[C@@H]1CCCc2ncccc21,28.2
O=S(=O)(N[C@@H]1CCCc2[nH]cnc21)c1cnccn1,35.3
COc1cnc(C)c(/C=N/c2nsc(NCO)n2)c1,40.4
O=S(=O)(N[C@@H]1CCCc2cn[nH]c21)c1cncnc1,44.2
CSc1nc(OC(C)C)c2nc(C(C)=O)nnc2n1,48.0
CC(=O)N/C=C\n1c(N(C)O)nc2nc(S)ccc21,53.4
O=C(Oc1nnsn1)n1ncc2c1CCCCCC2,53.9
CC[C@@H](CCc1cccnn1)OC(=O)c1nnsn1,63.3
CC(=O)C[C@@](C)(CN)SC(=O)c1cc(C#N)nnn1,81.9

## C12H15F2NO2 (±0.7 kcal/mol)

isomer,ΔH relative to the lowest isomer listed (kcal/mol)
C[C@@H](CC(F)F)OC(=O)Cc1ccc(N)cc1,0.0
CCc1cc(OCC(=O)NC)ccc1C(F)F,14.4
CO/C(Cc1ccc(OC)cc1)=N/CC(F)F,38.1

## C9H10O (±0.2 kcal/mol)

isomer,ΔH relative to the lowest isomer listed (kcal/mol)
C1=C[C@@H]2[C@H](C=C1)[C@H]2[C@@H]1CO1,0.0
C1=C[C@@H]2[C@H](C=C1)[C@@H]2[C@@H]1CO1,1.7

## C8H17N3 (±0.2 kcal/mol)

isomer,ΔH relative to the lowest isomer listed (kcal/mol)
C1CNCC[C@@H]2NNC[C@H]2C1,0.0
C1CNCC[C@@H]2NNC[C@@H]2C1,1.5